Conformers (calculated, isolated molecules, atoms numbered as in the SMILES, hydrogens last, machine-learned potential, ±0.004 eV)

**C=Cc1c[nH]c(/N=C\c2cccc3ccccc23)c1**

| conformer | shape | energy above the lowest (eV) |
| --- | --- | --- |
| 1 | C1-C2-C3-C4 -176°; N5-C6-N7-C8 172°; N7-C8-C9-C10 115° | 0.000 |
| 2 | C1-C2-C3-C4 -178°; N5-C6-N7-C8 171°; N7-C8-C9-C10 112° | 0.000 |
| 3 | C1-C2-C3-C4 -179°; N5-C6-N7-C8 170°; N7-C8-C9-C10 -69° | 0.024 |
| 4 | C1-C2-C3-C4 -10°; N5-C6-N7-C8 170°; N7-C8-C9-C10 115° | 0.049 |

**C=C[C@@H](F)S/C=C/[Si](C)(C)C**

| conformer | shape | energy above the lowest (eV) |
| --- | --- | --- |
| 1 | C1-C2-C3-F4 -5°; C2-C3-S5-C6 -54°; C3-S5-C6-C7 -174°; C6-C7-Si8-C9 -120° | 0.000 |
| 2 | C1-C2-C3-F4 -7°; C2-C3-S5-C6 166°; C3-S5-C6-C7 -175°; C6-C7-Si8-C9 0° | 0.014 |
| 3 | C1-C2-C3-F4 118°; C2-C3-S5-C6 -60°; C3-S5-C6-C7 158°; C6-C7-Si8-C9 128° | 0.057 |

**C=C[C@@H](F)S/C=C\[Si](C)(C)C**

| conformer | shape | energy above the lowest (eV) |
| --- | --- | --- |
| 1 | C1-C2-C3-F4 -8°; C2-C3-S5-C6 163°; C3-S5-C6-C7 153°; C6-C7-Si8-C9 176° | 0.000 |
| 2 | C1-C2-C3-F4 -3°; C2-C3-S5-C6 -53°; C3-S5-C6-C7 164°; C6-C7-Si8-C9 -65° | 0.000 |
| 3 | C1-C2-C3-F4 -6°; C2-C3-S5-C6 164°; C3-S5-C6-C7 166°; C6-C7-Si8-C9 177° | 0.001 |
| 4 | C1-C2-C3-F4 -7°; C2-C3-S5-C6 163°; C3-S5-C6-C7 -164°; C6-C7-Si8-C9 62° | 0.005 |
| 5 | C1-C2-C3-F4 -8°; C2-C3-S5-C6 164°; C3-S5-C6-C7 -156°; C6-C7-Si8-C9 63° | 0.006 |